Tautomeric equilibria, calculated (gas phase, 298.15 K, ±2 kJ/mol):

{"tautomer_a": "O=CN(CCC(=O)O)CC(F)F", "tautomer_b": "O=CN(CC=C(O)O)CC(F)F", "delta_h_a_to_b_kj_per_mol": 82.9, "delta_g_a_to_b_kj_per_mol": 86.0}